Calculated conformers (isolated molecules, atoms numbered as in the SMILES, hydrogens last, ±0.1 kcal/mol)

CC(=O)OCC(=N)OCc1ccncc1

conformer  shape                                                                                      relative energy (kcal/mol)
1          C1-C2-O4-C5 180°; C2-O4-C5-C6 90°; O4-C5-C6-N7 7°; C5-C6-O8-C9 -175°; C6-O8-C9-C10 83°     0.00
2          C1-C2-O4-C5 -179°; C2-O4-C5-C6 89°; O4-C5-C6-N7 7°; C5-C6-O8-C9 -178°; C6-O8-C9-C10 -178°  0.04
3          C1-C2-O4-C5 -180°; C2-O4-C5-C6 -87°; O4-C5-C6-N7 -8°; C5-C6-O8-C9 179°; C6-O8-C9-C10 180°  0.09
4          C1-C2-O4-C5 180°; C2-O4-C5-C6 -179°; O4-C5-C6-N7 1°; C5-C6-O8-C9 -180°; C6-O8-C9-C10 180°  0.32
5          C1-C2-O4-C5 -179°; C2-O4-C5-C6 88°; O4-C5-C6-N7 5°; C5-C6-O8-C9 -180°; C6-O8-C9-C10 177°   0.34

C=CC/C(Cc1ccc(OC)cc1)=N/C

conformer  shape                                                                                       relative energy (kcal/mol)
1          C1-C2-C3-C4 -115°; C2-C3-C4-C5 74°; C3-C4-C5-C6 77°; C4-C5-C6-C7 35°; C8-C9-O10-C11 -1°     0.00
2          C1-C2-C3-C4 114°; C2-C3-C4-C5 -69°; C3-C4-C5-C6 -66°; C4-C5-C6-C7 -53°; C8-C9-O10-C11 179°  0.00
3          C1-C2-C3-C4 116°; C2-C3-C4-C5 -64°; C3-C4-C5-C6 -61°; C4-C5-C6-C7 123°; C8-C9-O10-C11 0°    0.01
4          C1-C2-C3-C4 -114°; C2-C3-C4-C5 67°; C3-C4-C5-C6 70°; C4-C5-C6-C7 51°; C8-C9-O10-C11 -179°   0.02
5          C1-C2-C3-C4 -115°; C2-C3-C4-C5 72°; C3-C4-C5-C6 72°; C4-C5-C6-C7 45°; C8-C9-O10-C11 -179°   0.03

C=CC/C(Cc1ccc(OC)cc1)=N\C

conformer  shape                                                                                        relative energy (kcal/mol)
1          C1-C2-C3-C4 119°; C2-C3-C4-C5 100°; C3-C4-C5-C6 -63°; C4-C5-C6-C7 -68°; C8-C9-O10-C11 -180°  0.00
2          C1-C2-C3-C4 -114°; C2-C3-C4-C5 84°; C3-C4-C5-C6 70°; C4-C5-C6-C7 65°; C8-C9-O10-C11 0°       0.17
3          C1-C2-C3-C4 -115°; C2-C3-C4-C5 80°; C3-C4-C5-C6 67°; C4-C5-C6-C7 65°; C8-C9-O10-C11 0°       0.19
4          C1-C2-C3-C4 123°; C2-C3-C4-C5 90°; C3-C4-C5-C6 70°; C4-C5-C6-C7 61°; C8-C9-O10-C11 -180°     0.46
5          C1-C2-C3-C4 123°; C2-C3-C4-C5 90°; C3-C4-C5-C6 71°; C4-C5-C6-C7 65°; C8-C9-O10-C11 1°        0.54

CC(=O)Nc1cccc(OC(=O)N2CCCC[C@@H]2NN)c1

conformer  shape                                                                                             relative energy (kcal/mol)
1          C1-C2-N4-C5 177°; C2-N4-C5-C6 -179°; C8-C9-O10-C11 59°; C9-O10-C11-O12 0°; O10-C11-N13-C14 0°     0.00
2          C1-C2-N4-C5 179°; C2-N4-C5-C6 0°; C8-C9-O10-C11 -65°; C9-O10-C11-O12 11°; O10-C11-N13-C14 -177°   1.36
3          C1-C2-N4-C5 177°; C2-N4-C5-C6 -3°; C8-C9-O10-C11 -132°; C9-O10-C11-O12 -3°; O10-C11-N13-C14 168°  1.39
4          C1-C2-N4-C5 -2°; C2-N4-C5-C6 -139°; C8-C9-O10-C11 -129°; C9-O10-C11-O12 5°; O10-C11-N13-C14 -8°   1.95
5          C1-C2-N4-C5 -178°; C2-N4-C5-C6 177°; C8-C9-O10-C11 66°; C9-O10-C11-O12 -3°; O10-C11-N13-C14 -6°   3.21

OCc1cncc(Br)c1

conformer  shape                                  relative energy (kcal/mol)
1          H10-O1-C2-C3 61°; O1-C2-C3-C4 -130°    0.00
2          H10-O1-C2-C3 -174°; O1-C2-C3-C4 -158°  0.54
3          H10-O1-C2-C3 172°; O1-C2-C3-C4 -28°    1.19

CCc1n[nH]cc1Oc1ccc(S(C)(=O)=O)cc1OC(F)(F)F

conformer  shape                                                                                             relative energy (kcal/mol)
1          C1-C2-C3-N4 113°; C6-C7-O8-C9 109°; C7-O8-C9-C10 -7°; C11-C12-S13-C14 92°; C17-C18-O19-C20 -85°   0.00
2          C1-C2-C3-N4 -29°; C6-C7-O8-C9 -113°; C7-O8-C9-C10 9°; C11-C12-S13-C14 94°; C17-C18-O19-C20 85°    0.24
3          C1-C2-C3-N4 -109°; C6-C7-O8-C9 85°; C7-O8-C9-C10 4°; C11-C12-S13-C14 90°; C17-C18-O19-C20 -86°    0.31
4          C1-C2-C3-N4 -118°; C6-C7-O8-C9 -115°; C7-O8-C9-C10 18°; C11-C12-S13-C14 94°; C17-C18-O19-C20 -2°  0.82
5          C1-C2-C3-N4 107°; C6-C7-O8-C9 -15°; C7-O8-C9-C10 114°; C11-C12-S13-C14 93°; C17-C18-O19-C20 82°   2.09